## Conformers (calculated, isolated molecules, atoms numbered as in the SMILES, hydrogens last, ±0.4 kJ/mol)

### C=CC(=O)CC(=O)CF

conformer	shape	ΔE (kJ/mol)
1	C1-C2-C3-O4 178°; C2-C3-C5-C6 -177°; C3-C5-C6-O7 -112°; C5-C6-C8-F9 14°	0.00
2	C1-C2-C3-O4 1°; C2-C3-C5-C6 175°; C3-C5-C6-O7 113°; C5-C6-C8-F9 -15°	2.07
3	C1-C2-C3-O4 169°; C2-C3-C5-C6 89°; C3-C5-C6-O7 -91°; C5-C6-C8-F9 34°	7.06

### C=CC(=O)CC(=O)S(C)(=O)=O

conformer	shape	ΔE (kJ/mol)
1	C1-C2-C3-O4 -177°; C2-C3-C5-C6 72°; C3-C5-C6-O7 31°; C5-C6-S8-C9 -177°	0.00
2	C1-C2-C3-O4 -179°; C2-C3-C5-C6 173°; C3-C5-C6-O7 102°; C5-C6-S8-C9 127°	2.07
3	C1-C2-C3-O4 -1°; C2-C3-C5-C6 172°; C3-C5-C6-O7 102°; C5-C6-S8-C9 128°	4.35
4	C1-C2-C3-O4 -2°; C2-C3-C5-C6 -65°; C3-C5-C6-O7 -59°; C5-C6-S8-C9 -180°	5.14
5	C1-C2-C3-O4 1°; C2-C3-C5-C6 67°; C3-C5-C6-O7 27°; C5-C6-S8-C9 -175°	6.53

### C=CC(=O)CC(=O)c1ccc(Cl)cc1

conformer	shape	ΔE (kJ/mol)
1	C1-C2-C3-O4 -178°; C2-C3-C5-C6 -73°; C3-C5-C6-O7 106°; C5-C6-C8-C9 2°	0.00
2	C1-C2-C3-O4 4°; C2-C3-C5-C6 -66°; C3-C5-C6-O7 99°; C5-C6-C8-C9 7°	3.63

### C=CC(=O)CC(=O)c1cccs1

conformer	shape	ΔE (kJ/mol)
1	C1-C2-C3-O4 -179°; C2-C3-C5-C6 -72°; C3-C5-C6-O7 109°; C5-C6-C8-C9 0°	0.00
2	C1-C2-C3-O4 -2°; C2-C3-C5-C6 64°; C3-C5-C6-O7 -101°; C5-C6-C8-C9 -2°	4.27

### C=CCC(=O)CC(=O)B(O)O

conformer	shape	ΔE (kJ/mol)
1	C1-C2-C3-C4 112°; C2-C3-C4-O5 108°; C3-C4-C6-C7 -111°; C4-C6-C7-O8 116°; C6-C7-B9-O10 14°; hydrogen bond O10-H···O5 1.87 Å	0.00
2	C1-C2-C3-C4 -111°; C2-C3-C4-O5 -109°; C3-C4-C6-C7 -114°; C4-C6-C7-O8 123°; C6-C7-B9-O10 -168°; hydrogen bond O10-H···O8 2.26 Å; hydrogen bond O11-H···O5 1.84 Å	0.38
3	C1-C2-C3-C4 -18°; C2-C3-C4-O5 94°; C3-C4-C6-C7 64°; C4-C6-C7-O8 98°; C6-C7-B9-O10 177°; hydrogen bond O10-H···O8 2.28 Å	8.60
4	C1-C2-C3-C4 109°; C2-C3-C4-O5 -153°; C3-C4-C6-C7 64°; C4-C6-C7-O8 -8°; C6-C7-B9-O10 180°; hydrogen bond O10-H···O8 2.27 Å	21.14

### C=CCC(=O)CC(=O)C1CC1

conformer	shape	ΔE (kJ/mol)
1	C1-C2-C3-C4 113°; C2-C3-C4-O5 102°; C3-C4-C6-C7 -81°; C4-C6-C7-O8 100°; C6-C7-C9-C10 148°	0.00
2	C1-C2-C3-C4 116°; C2-C3-C4-O5 69°; C3-C4-C6-C7 64°; C4-C6-C7-O8 -103°; C6-C7-C9-C10 147°	0.22
3	C1-C2-C3-C4 -111°; C2-C3-C4-O5 -140°; C3-C4-C6-C7 58°; C4-C6-C7-O8 8°; C6-C7-C9-C10 147°	1.13
4	C1-C2-C3-C4 127°; C2-C3-C4-O5 3°; C3-C4-C6-C7 75°; C4-C6-C7-O8 -7°; C6-C7-C9-C10 149°	3.88
5	C1-C2-C3-C4 113°; C2-C3-C4-O5 94°; C3-C4-C6-C7 170°; C4-C6-C7-O8 116°; C6-C7-C9-C10 149°	4.53